Computed proton affinities (gas phase, 298.15 K, ±2 kJ/mol):

CN(C)c1c[nH]c(S(C)(=O)=O)n1

ion formed                       atom  proton affinity (kJ/mol)
CN(C)c1c[nH]c(S(C)(=O)=O)[nH+]1  N     928.7
C[NH+](C)c1c[nH]c(S(C)(=O)=O)n1  N     917.7
CN(C)c1c[nH]c(S(C)(=O)=[OH+])n1  O     832.0

CN(C)c1c[nH]c(S)n1

ion formed               atom  proton affinity (kJ/mol)
CN(C)c1c[nH]c(S)[nH+]1   N     963.1
C[NH+](C)c1c[nH]c(S)n1   N     946.0
CN(C)c1c[nH]c([SH2+])n1  S     782.6

CN(C)c1c[nH]c([N+](=O)[O-])n1

ion formed                         atom  proton affinity (kJ/mol)
CN(C)c1c[nH]c([N+](=O)[O-])[nH+]1  N     902.6
C[NH+](C)c1c[nH]c([N+](=O)[O-])n1  N     900.1

CN(C)c1nc(Br)c[nH]1

ion formed               atom  proton affinity (kJ/mol)
CN(C)c1[nH]cc(Br)[nH+]1  N     968.0
C[NH+](C)c1nc(Br)c[nH]1  N     885.1

CN(C)c1nc(C#N)c[nH]1

ion formed                atom  proton affinity (kJ/mol)
CN(C)c1[nH]cc(C#N)[nH+]1  N     935.8
C[NH+](C)c1nc(C#N)c[nH]1  N     857.1
CN(C)c1nc(C#[NH+])c[nH]1  N     850.8

CN(C)c1nc(C(=O)O)c[nH]1

ion formed                    atom  proton affinity (kJ/mol)
CN(C)c1nc(C(O)=[OH+])c[nH]1   O     902.9
C[NH+](C)c1nc(C(=O)O)c[nH]1   N     873.2
CN(C)c1nc(C(=O)[OH2+])c[nH]1  O     818.0

CN(C)c1nc(C2CC2)c[nH]1

ion formed                  atom  proton affinity (kJ/mol)
CN(C)c1[nH]cc(C2CC2)[nH+]1  N     1002.7
C[NH+](C)c1nc(C2CC2)c[nH]1  N     906.6

CN(C)c1nc(CO)c[nH]1

ion formed               atom  proton affinity (kJ/mol)
CN(C)c1[nH]cc(CO)[nH+]1  N     999.1
C[NH+](C)c1nc(CO)c[nH]1  N     903.8

CN(C)c1nc(Cc2ccccc2)c[nH]1

ion formed                      atom  proton affinity (kJ/mol)
CN(C)c1[nH]cc(Cc2ccccc2)[nH+]1  N     1011.6
C[NH+](C)c1nc(Cc2ccccc2)c[nH]1  N     912.3

CN(C)c1nc(Cl)c[nH]1

ion formed               atom  proton affinity (kJ/mol)
CN(C)c1[nH]cc(Cl)[nH+]1  N     964.5
C[NH+](C)c1nc(Cl)c[nH]1  N     884.0

CN(C)c1nc(S)c[nH]1

ion formed               atom  proton affinity (kJ/mol)
CN(C)c1[nH]cc(S)[nH+]1   N     984.5
CN(C)c1nc([SH2+])c[nH]1  S     838.7

COC(=O)c1c[nH]c(Br)n1

ion formed                 atom  proton affinity (kJ/mol)
COC(=O)c1c[nH]c(Br)[nH+]1  N     926.7
COC(=[OH+])c1c[nH]c(Br)n1  O     886.4
C[OH+]C(=O)c1c[nH]c(Br)n1  O     809.3